**Computed bonds broken and formed (gas phase, 298.15 K, bond dissociation enthalpies in kJ/mol, machine-learned potential, ±2 kJ/mol)**

CC(=O)NC1CC(S)C(=O)O1 + [H][H] → CC=O + NC1CC(S)C(=O)O1; broken C-N in CC(=O)NC1CC(S)C(=O)O1 403, H-H in [H][H] 435; formed C-H in CC=O 373, N-H in NC1CC(S)C(=O)O1 435; ΔH 838 - 808 = 30 kJ/mol

COc1ccc(C2=NOCC2)cc1 + C → CC1=NOCC1 + COc1ccccc1; broken C-C in COc1ccc(C2=NOCC2)cc1 512, C-H in C 438; formed C-C in CC1=NOCC1 447, C-H in COc1ccccc1 476; ΔH 950 - 923 = 27 kJ/mol